# Computed proton affinities (isolated molecules, 298.15 K, from a machine-learned potential, ±2 kJ/mol)

## CCC1CCN(C(F)(F)F)CC1

{"ion_formed": "CCC1CC[NH+](C(F)(F)F)CC1", "atom": "N", "proton_affinity_kj_per_mol": 875}

## CCC1CCN(C(N)=O)CC1

{"ion_formed": "CCC1CCN(C(N)=[OH+])CC1", "atom": "O", "proton_affinity_kj_per_mol": 924}

## CCC1CCN(C2CC2)CC1

{"ion_formed": "CCC1CC[NH+](C2CC2)CC1", "atom": "N", "proton_affinity_kj_per_mol": 994}

## CCC1CCN(CN)CC1

{"ion_formed": "CCC1CC[NH+](CN)CC1", "atom": "N", "proton_affinity_kj_per_mol": 989}
{"ion_formed": "CCC1CCN(C[NH3+])CC1", "atom": "N", "proton_affinity_kj_per_mol": 933}

## CCC1CCN(CO)CC1

{"ion_formed": "CCC1CC[NH+](CO)CC1", "atom": "N", "proton_affinity_kj_per_mol": 960}

## CCC1CCN(Cl)CC1

{"ion_formed": "CCC1CC[NH+](Cl)CC1", "atom": "N", "proton_affinity_kj_per_mol": 901}

## CCC1CCN(N)CC1

{"ion_formed": "CCC1CC[NH+](N)CC1", "atom": "N", "proton_affinity_kj_per_mol": 953}
{"ion_formed": "CCC1CCN([NH3+])CC1", "atom": "N", "proton_affinity_kj_per_mol": 912}

## CCC1CCN(NC(C)=O)CC1

{"ion_formed": "CCC1CC[NH+](NC(C)=O)CC1", "atom": "N", "proton_affinity_kj_per_mol": 952}
{"ion_formed": "CCC1CCN(NC(C)=[OH+])CC1", "atom": "O", "proton_affinity_kj_per_mol": 913}

## CCC1CCN(O)CC1

{"ion_formed": "CCC1CC[NH+](O)CC1", "atom": "N", "proton_affinity_kj_per_mol": 923}
{"ion_formed": "CCC1CCN([OH2+])CC1", "atom": "O", "proton_affinity_kj_per_mol": 788}

## CCC1CCN(OC(C)=O)CC1

{"ion_formed": "CCC1CC[NH+](OC(C)=O)CC1", "atom": "N", "proton_affinity_kj_per_mol": 952}
{"ion_formed": "CCC1CCN([OH+]C(C)=O)CC1", "atom": "O", "proton_affinity_kj_per_mol": 784}

## CCC1CCN(S(C)(=O)=O)CC1

{"ion_formed": "CCC1CCN(S(C)(=O)=[OH+])CC1", "atom": "O", "proton_affinity_kj_per_mol": 835}

## CCC1CCN(S)CC1

{"ion_formed": "CCC1CC[NH+](S)CC1", "atom": "N", "proton_affinity_kj_per_mol": 915}
{"ion_formed": "CCC1CCN([SH2+])CC1", "atom": "S", "proton_affinity_kj_per_mol": 813}